**Conformers of COC(=O)[C@@H]1C[C@@H](Cl)CCC1=O (computed, isolated molecules, atoms numbered as in the SMILES, hydrogens last, machine-learned potential, ±0.1 kcal/mol)**

{"conformer": "1", "shape": "C1-O2-C3-O4 4°; O2-C3-C5-C6 -157°", "delta_e_kcal_per_mol": 0.00}
{"conformer": "2", "shape": "C1-O2-C3-O4 -4°; O2-C3-C5-C6 41°", "delta_e_kcal_per_mol": 1.17}
{"conformer": "3", "shape": "C1-O2-C3-O4 -1°; O2-C3-C5-C6 169°", "delta_e_kcal_per_mol": 1.28}
{"conformer": "4", "shape": "C1-O2-C3-O4 0°; O2-C3-C5-C6 176°", "delta_e_kcal_per_mol": 1.30}
{"conformer": "5", "shape": "C1-O2-C3-O4 -1°; O2-C3-C5-C6 165°", "delta_e_kcal_per_mol": 1.30}